A distorted molecule, calculated forces (kcal/mol/Å, ±0.2) and positions (Å). Atoms in the order of the SMILES, hydrogens last

N#Cc1ccc(CSC(=O)CCl)cc1:

Energy above the relaxed shape: 171.1 kcal/mol

atom Fx Fy Fz x y z
N1 -15.4 23.2 11.7 1.151 -4.804 -2.360
C2 44.2 -118.4 -34.9 0.716 -3.757 -2.051
C3 -25.7 203.7 52.7 0.341 -2.512 -1.811
C4 111.1 -417.1 -140.3 -0.615 -2.116 -0.603
C5 -44.3 306.7 41.1 -0.873 -1.014 -0.273
C6 -48.9 -37.3 40.7 -0.257 0.117 -0.989
C7 -36.7 181.9 23.8 -0.700 1.387 -0.560
S8 -31.9 -44.6 1.7 0.476 2.356 0.621
C9 226.3 142.0 -38.3 -0.356 1.684 2.186
O10 -146.1 -94.0 22.6 -1.298 1.092 2.248
C11 -354.0 -116.4 102.5 0.654 2.292 3.284
Cl12 -1.7 58.0 8.9 -0.117 3.672 3.871
C13 24.1 7.9 -65.7 0.602 -0.032 -1.987
C14 -240.9 -6.6 226.9 0.964 -1.357 -2.452
H15 -5.5 57.8 -3.8 -0.918 -3.172 -0.200
H16 -12.8 6.1 30.8 -1.670 -0.758 0.358
H17 10.4 -54.8 -2.3 -0.771 2.325 -1.259
H18 29.3 -50.1 -18.1 -1.667 1.711 0.002
H19 47.7 40.8 -46.7 0.229 1.468 4.177
H20 254.9 -10.7 -43.3 1.538 2.189 3.170
H21 2.1 -50.9 24.8 0.859 0.950 -2.568
H22 213.8 -27.2 -194.7 1.645 -1.390 -3.016